Distorted molecules: calculated positions (nm) and forces (kJ/mol/nm, ±9); atoms in the order of the SMILES, hydrogens last

Nc1nc(=O)[nH]cc1-c1ccccc1:

Energy above the relaxed shape: 166.1 kJ/mol

23
positions, forces
N 0.0831 0.0781 0.2112 -867 1954 3918
C 0.1408 -0.0039 0.1280 1583 -2058 -475
N 0.2585 -0.0578 0.1693 -2044 1446 -1320
C 0.3243 -0.1345 0.0791 560 -1436 792
O 0.4340 -0.1835 0.1079 -1104 319 -1393
N 0.2519 -0.1732 -0.0399 2018 -278 411
C 0.1330 -0.1194 -0.0793 2057 61 3790
C 0.0666 -0.0367 0.0055 3407 -421 297
C -0.0571 0.0176 -0.0315 -2300 -544 40
C -0.0831 0.1537 -0.0315 735 2761 -55
C -0.2022 0.2120 -0.0666 -2215 -5355 -357
C -0.3176 0.1187 -0.1006 5823 2383 1210
C -0.2883 -0.0104 -0.1070 502 -4385 848
C -0.1589 -0.0692 -0.0627 -2648 901 -1178
H 0.1181 0.0889 0.3110 -179 -438 -2147
H -0.0151 0.0985 0.2051 -38 -2 -396
H 0.3065 -0.2441 -0.0927 -930 946 252
H 0.0980 -0.1624 -0.1620 -1632 -1012 -3238
H 0.0006 0.2228 -0.0088 -472 -559 -103
H -0.2234 0.3104 -0.0728 -93 3006 32
H -0.4003 0.1598 -0.1379 -3249 1311 -1015
H -0.3704 -0.0836 -0.1317 996 763 101
H -0.1496 -0.1786 -0.0590 91 634 -18

Bond to hydrogen, length, relaxed length, force on H away from its neighbour:
N1–H15 0.1063 0.1003 -2119
N1–H16 0.1005 0.1003 61
N6–H17 0.1039 0.1006 -1262
C7–H18 0.0996 0.1081 3700
C10–H19 0.1109 0.1082 -726
C11–H20 0.1008 0.1081 2951
C12–H21 0.0996 0.1081 3619
C13–H22 0.1127 0.1081 -1243
C14–H23 0.1099 0.1083 -624

OCCC/N=C\F:

Energy above the relaxed shape: 64.7 kJ/mol

15
positions, forces
O 0.1758 -0.1250 0.0445 33 -73 -48
C 0.0721 -0.1653 -0.0429 23 22 38
C 0.0021 -0.0485 -0.1106 -20 27 -41
C -0.0886 0.0304 -0.0173 56 116 201
N -0.0121 0.0831 0.0956 628 -1148 127
C -0.0283 0.2005 0.1343 5223 -4896 3445
F -0.1047 0.2773 0.0862 -6202 6273 -3869
H 0.1385 -0.0566 0.1011 -69 73 15
H 0.1186 -0.2290 -0.1180 2 4 0
H -0.0021 -0.2260 0.0104 -10 -6 1
H 0.0774 0.0176 -0.1540 -3 -3 4
H -0.0594 -0.0865 -0.1925 4 -16 -12
H -0.1637 -0.0368 0.0248 -24 -3 -34
H -0.1409 0.1093 -0.0713 -50 4 -103
H 0.0259 0.2453 0.2164 409 -373 275

Bond to hydrogen, length, relaxed length, force on H away from its neighbour:
O1–H8 0.0963 0.0963 87
C2–H9 0.1089 0.1089 -1
C2–H10 0.1097 0.1097 11
C3–H11 0.1092 0.1092 -5
C3–H12 0.1092 0.1092 12
C4–H13 0.1092 0.1092 5
C4–H14 0.1090 0.1090 78
C6–H15 0.1081 0.1081 259

CS[C@@H](C#N)CCC(C)=O:

Energy above the relaxed shape: 130.6 kJ/mol

21
positions, forces
C -0.2571 -0.2360 0.1297 -813 -709 -2462
S -0.1423 -0.1292 0.2102 130 -261 290
C -0.0807 -0.0491 0.0640 3068 950 1375
C -0.1766 0.0338 0.0009 -3147 1352 -1816
N -0.2665 0.0902 -0.0510 1989 -942 1054
C 0.0414 0.0418 0.1185 -545 882 -3608
C 0.1076 0.1333 0.0004 -2700 -3503 1331
C 0.1713 0.0418 -0.1011 1886 3452 -1338
C 0.2389 0.1276 -0.2199 -1625 -5978 433
O 0.1868 -0.0751 -0.0900 -274 -1593 193
H -0.3375 -0.1743 0.0816 648 -456 317
H -0.3065 -0.2932 0.2062 -15 -486 164
H -0.2139 -0.3053 0.0430 -572 1318 2029
H -0.0364 -0.1227 -0.0017 -165 -107 -347
H 0.1192 -0.0194 0.1516 857 -1099 845
H 0.0030 0.1066 0.1912 -405 754 1227
H 0.0284 0.1906 -0.0416 -632 451 -725
H 0.1733 0.2027 0.0397 1637 1098 775
H 0.1605 0.1807 -0.2574 -1806 1461 -1587
H 0.2846 0.0517 -0.2874 -417 900 192
H 0.3065 0.1879 -0.1799 2900 2518 1659

Bond to hydrogen, length, relaxed length, force on H away from its neighbour:
C1–H11 0.1122 0.1088 -851
C1–H12 0.1075 0.1086 382
C1–H13 0.1191 0.1088 -2451
C3–H14 0.1081 0.1090 216
C6–H15 0.1044 0.1090 1551
C6–H16 0.1047 0.1091 1467
C7–H17 0.1064 0.1094 1000
C7–H18 0.1033 0.1093 2073
C9–H19 0.1018 0.1090 2736
C9–H20 0.1114 0.1085 -901
C9–H21 0.0990 0.1090 4183

CS/C(Cc1ccco1)=N/O:

Energy above the relaxed shape: 238.1 kJ/mol

20
positions, forces
C 0.0388 0.1180 0.3325 2623 2156 -3123
S -0.0026 -0.0251 0.2451 -739 -2085 -1011
C 0.0853 -0.0085 0.0903 -5270 -5699 2775
C 0.0600 -0.1167 -0.0056 1096 -2364 756
C -0.0415 -0.0889 -0.1016 -348 1778 -3131
C -0.0345 -0.0234 -0.2239 4636 327 231
C -0.1615 -0.0094 -0.2687 -5505 864 -2441
C -0.2529 -0.0632 -0.1742 11459 1668 -1796
O -0.1667 -0.1132 -0.0764 -2537 -603 1491
N 0.1536 0.0861 0.0796 5271 7002 -918
O 0.2193 0.0842 -0.0427 -2107 -4007 -902
H 0.0080 0.2052 0.2625 651 -1011 1575
H -0.0148 0.1145 0.4200 -1071 165 2008
H 0.1520 0.1173 0.3471 -1537 410 80
H 0.0313 -0.2069 0.0510 95 264 -107
H 0.1503 -0.1433 -0.0611 78 230 260
H 0.0674 0.0145 -0.2719 -2537 -893 1043
H -0.2022 0.0361 -0.3685 1152 -809 2015
H -0.3412 -0.0840 -0.1547 -7844 -1465 1029
H 0.2690 0.1569 -0.0517 2436 4070 165

Bond to hydrogen, length, relaxed length, force on H away from its neighbour:
C1–H12 0.1160 0.1085 -1884
C1–H13 0.1027 0.1087 2265
C1–H14 0.1141 0.1087 -1517
C4–H15 0.1103 0.1090 -296
C4–H16 0.1093 0.1087 -124
C6–H17 0.1188 0.1076 -2881
C7–H18 0.1170 0.1076 -2434
C8–H19 0.0928 0.1073 8009
O11–H20 0.0885 0.0959 4693